# Heats of reaction, computed (isolated molecules, 298.15 K, ±0.03 eV)

| reaction | type | heat of reaction (eV) |
| --- | --- | --- |
| CN1CCN(C=O)CC1 + OO ⇌ CN1CCN(C(=O)O)CC1 + O | oxidation of the C(=O)-H group with hydrogen peroxide | -3.560 |
| CC(=COC(F)(F)F)c1ccc(C)cc1 + Br ⇌ Cc1ccc(C(C)C(Br)OC(F)(F)F)cc1 | addition of hydrogen bromide to the C=C bond | -0.549 |
| CC(C)COC(=O)CP(C)C + ClCl ⇌ CC(C)COC(=O)CP(C)CCl + Cl | chlorination of a saturated carbon | -1.141 |
| O=[N+]([O-])CN=CCC1CC1 + ClCl ⇌ O=[N+]([O-])CN=CCC1(Cl)CC1 + Cl | chlorination of a saturated carbon | -1.282 |
| COC(N)C(=O)NCC#N + O ⇌ COC(N)C(=O)O + N#CCN | hydrolysis of the C(=O)-N bond | 0.306 |
| O=C(O)C(CO)CC1CO1 + ClCl ⇌ O=C(O)C(Cl)(CO)CC1CO1 + Cl | chlorination of a saturated carbon | -1.183 |